**Proton affinities, computed (isolated molecules, 298.15 K, machine-learned potential, ±0.02 eV)**

O=[N+]([O-])c1ccc([SiH2]OC[SiH3])cc1

{"ion_formed": "O=[N+]([O-])c1ccc([SiH2][OH+]C[SiH3])cc1", "atom": "O", "proton_affinity_ev": 8.252}

OB(O)CO[SiH2][SiH3]

{"ion_formed": "OB(O)C[OH+][SiH2][SiH3]", "atom": "O", "proton_affinity_ev": 8.614}

OCCO[SiH2]C1CC1

{"ion_formed": "OCC[OH+][SiH2]C1CC1", "atom": "O", "proton_affinity_ev": 8.792}